Reaction enthalpies from bond strengths, computed (gas phase, 298.15 K, bond dissociation enthalpies in kcal/mol, ±0.4 kcal/mol)

[SiH3]C=CCl + N -> NCl + C=C[SiH3]: ΔH 31.4 kcal/mol
  broken: Cl-C in [SiH3]C=CCl 93.2, N-H in N 107.2
  formed: Cl-N in NCl 61.3, C-H in C=C[SiH3] 107.7